**Computed bonds broken and formed (isolated molecules, 298.15 K, bond dissociation enthalpies in kcal/mol, ±0.6 kcal/mol)**

CN1CCC(S(C)(=O)=O)CC1=O + hydrogen peroxide (OO) → CS(=O)(=O)C1CCN(CO)C(=O)C1 + water (O): ΔH -67.5 kcal/mol
  broken: C-H in CN1CCC(S(C)(=O)=O)CC1=O 93.9, O-O in hydrogen peroxide (OO) 50.1
  formed: C-O in CS(=O)(=O)C1CCN(CO)C(=O)C1 92.9, H-O in water (O) 118.6